Conformers of CO/C(CCO)=N\CN (computed, isolated molecules, atoms numbered as in the SMILES, hydrogens last, ±0.4 kJ/mol)

{"conformer": "1", "shape": "C1-O2-C3-C4 2°; O2-C3-C4-C5 -173°; C3-C4-C5-O6 -63°; C4-C5-O6-H17 62°; C3-N7-C8-N9 178°; hydrogen bond O6-H···N7 2.06 Å", "relative_energy_kj_per_mol": 0.00}
{"conformer": "2", "shape": "C1-O2-C3-C4 -6°; O2-C3-C4-C5 175°; C3-C4-C5-O6 63°; C4-C5-O6-H17 -64°; C3-N7-C8-N9 -167°; hydrogen bond O6-H···N7 2.07 Å", "relative_energy_kj_per_mol": 9.74}
{"conformer": "3", "shape": "C1-O2-C3-C4 0°; O2-C3-C4-C5 180°; C3-C4-C5-O6 180°; C4-C5-O6-H17 179°; C3-N7-C8-N9 179°", "relative_energy_kj_per_mol": 15.00}